## Isomers, calculated (gas phase, 298.15 K, ±0.01 eV)

### C12H14O

| isomer | relative enthalpy (eV) |
| --- | --- |
| C=C[C@@H](O)/C=C/Cc1ccccc1 | 0.000 |
| C=C[C@@H](O)/C=C\Cc1ccccc1 | 0.061 |

### C7H10FN

| isomer | relative enthalpy (eV) |
| --- | --- |
| N#C[C@@H]1CC[C@@H](CF)C1 | 0.000 |
| N#C[C@@H]1CC[C@H](CF)C1 | 0.045 |

### C9H16O2Si

| isomer | relative enthalpy (eV) |
| --- | --- |
| C=C/C=C(\C(=O)OC)[Si](C)(C)C | 0.000 |
| C=C/C=C(/C(=O)OC)[Si](C)(C)C | 0.053 |

### C11H13BrO5

| isomer | relative enthalpy (eV) |
| --- | --- |
| COC(=O)[C@@]12[C@@H]([C@H]1C(=O)O)[C@@H](Br)[C@]2(C)C(C)=O | 0.000 |
| COC(=O)[C@@]12[C@@H]([C@@H](Br)[C@]1(C)C(C)=O)[C@@H]2C(=O)O | 0.048 |
| COC(=O)[C@@]12[C@@H]([C@@H]1C(=O)O)[C@H](Br)[C@]2(C)C(C)=O | 0.177 |
| COC(=O)[C@@]12[C@@H]([C@@H](Br)[C@@]1(C)C(C)=O)[C@@H]2C(=O)O | 0.179 |

### C9H11BrO

| isomer | relative enthalpy (eV) |
| --- | --- |
| C=C[C@@H](C#CC)OC/C=C/Br | 0.000 |
| C=C[C@@H](C#CC)OC/C=C\Br | 0.000 |

### C4H9NO4

| isomer | relative enthalpy (eV) |
| --- | --- |
| CC[C@@H](O)[C@@H](O)[N+](=O)[O-] | 0.000 |
| CC[C@@H](O)[C@H](O)[N+](=O)[O-] | 0.002 |

### C8H8F4OS

| isomer | relative enthalpy (eV) |
| --- | --- |
| C#C[C@@]1(OC(F)(F)F)S[C@H](F)[C@H]1CC | 0.000 |
| C#C[C@@]1(OC(F)(F)F)S[C@@H](F)[C@H]1CC | 0.012 |
| C#C[C@@]1(OC(F)(F)F)S[C@@H](F)[C@@H]1CC | 0.023 |
| C#C[C@@]1(OC(F)(F)F)S[C@H](F)[C@@H]1CC | 0.033 |

### C5H5NO6

| isomer | relative enthalpy (eV) |
| --- | --- |
| O=C(O)[C@@H](O)/C=C/C(=O)[N+](=O)[O-] | 0.000 |
| O=C(O)[C@@H](O)/C=C\C(=O)[N+](=O)[O-] | 0.113 |